Computed acidities (isolated molecules, 298.15 K, ±0.03 eV)

**CP(CN)c1ccoc1**

ion formed: atom, deprotonation enthalpy (eV)
CP(C[NH-])c1ccoc1: N, 16.606

**CP(CNC(=O)C1CCCNc2nonc21)c1cc[nH]n1**

CP(CNC(=O)C1CCCNc2nonc21)c1cc[n-]n1: N, 14.688
CP(CNC(=O)C1CCC[N-]c2nonc21)c1cc[nH]n1: N, 15.171
CP(C[N-]C(=O)C1CCCNc2nonc21)c1cc[nH]n1: N, 15.196
CP(CNC(=O)[C-]1CCCNc2nonc21)c1cc[nH]n1: C, 15.263

**CP(CNCc1cnnc2nn[nH]c12)c1cnnnc1**

CP(CNCc1cnnc2nn[n-]c12)c1cnnnc1: N, 13.682
CP(C[N-]Cc1cnnc2nn[nH]c12)c1cnnnc1: N, 14.835